Calculated enthalpies of homolysis (gas phase, 298.15 K, machine-learned potential, ±0.019 eV)

**CC(C)C1CC1Cl**

bond: radicals formed; enthalpy of homolysis (eV)
- C-C: [CH3] + C[CH]C1CC1Cl; 3.765
- C-Cl: CC(C)C1[CH]C1 + [Cl]; 3.994
- C-H: C[C](C)C1CC1Cl + [H]; 4.154
- C-C: C[CH]C + ClC1[CH]C1; 4.208
- C-H: [CH2]C(C)C1CC1Cl + [H]; 4.421
- C-H: CC(C)C1C[C]1Cl + [H]; 4.545
- C-H: CC(C)[C]1CC1Cl + [H]; 4.563
- C-H: CC(C)C1[CH]C1Cl + [H]; 4.692

**CC(C)C1CC1N**

- C-C: [CH3] + C[CH]C1CC1N; 3.758
- N-H: CC(C)C1CC1[NH] + [H]; 4.132
- C-N: CC(C)C1[CH]C1 + [NH2]; 4.145
- C-H: C[C](C)C1CC1N + [H]; 4.152
- C-C: C[CH]C + NC1[CH]C1; 4.237
- C-H: CC(C)C1C[C]1N + [H]; 4.297
- C-H: [CH2]C(C)C1CC1N + [H]; 4.414
- C-H: CC(C)[C]1CC1N + [H]; 4.630
- C-H: CC(C)C1[CH]C1N + [H]; 4.741